**Calculated effects of one substituent (gas phase, 298.15 K, ±2 kJ/mol)**

Addition of methanol to the carbonyl group with CO

substituent: molecule | product | reaction enthalpy (kJ/mol)
trifluoromethyl: NCCC(CC=O)C(F)(F)F | COC(O)CC(CCN)C(F)(F)F | -55.2
4-fluorophenyl: NCCC(CC=O)c1ccc(F)cc1 | COC(O)CC(CCN)c1ccc(F)cc1 | -52.9
amino: NCCC(N)CC=O | COC(O)CC(N)CCN | -51.2
aminomethyl: NCCC(CN)CC=O | COC(O)CC(CN)CCN | -50.4
H: NCCCCC=O | COC(O)CCCCN | -46.2
dihydroxyboryl: NCCC(CC=O)B(O)O | COC(O)CC(CCN)B(O)O | -45.7
acetamido: CC(=O)NC(CC=O)CCN | COC(O)CC(CCN)NC(C)=O | -41.5

Bond dissociation enthalpy

substituent: molecule | product | bond dissociation enthalpy (kJ/mol)
methylthio: CSCCC(Cl)C(F)F | CSC[CH]C(Cl)C(F)F + [H] | 410.9
H: CCC(Cl)C(F)F | C[CH]C(Cl)C(F)F + [H] | 412.0
2-thienyl: FC(F)C(Cl)CCc1cccs1 | FC(F)C(Cl)[CH]Cc1cccs1 + [H] | 418.5
amino: NCCC(Cl)C(F)F | NC[CH]C(Cl)C(F)F + [H] | 420.6
ethynyl: C#CCCC(Cl)C(F)F | C#CC[CH]C(Cl)C(F)F + [H] | 421.1
fluoro: FCCC(Cl)C(F)F | FC[CH]C(Cl)C(F)F + [H] | 421.2

substituent: molecule | product | bond dissociation enthalpy (kJ/mol)
dimethylamino: C#Cc1ccc(N(C)C)[nH]1 | C#CC1=CC=C(N(C)C)[N]1 + [H] | 316.4
amino: C#Cc1ccc(N)[nH]1 | C#CC1=CC=C(N)[N]1 + [H] | 325.0
hydroxy: C#Cc1ccc(O)[nH]1 | C#CC1=CC=C(O)[N]1 + [H] | 330.6
methoxy: C#Cc1ccc(OC)[nH]1 | C#CC1=CC=C(OC)[N]1 + [H] | 332.7
fluoro: C#Cc1ccc(F)[nH]1 | C#CC1=CC=C(F)[N]1 + [H] | 351.5
acetamido: C#Cc1ccc(NC(C)=O)[nH]1 | C#CC1=CC=C(NC(C)=O)[N]1 + [H] | 351.8
methylthio: C#Cc1ccc(SC)[nH]1 | C#CC1=CC=C(SC)[N]1 + [H] | 354.1
mercapto: C#Cc1ccc(S)[nH]1 | C#CC1=CC=C(S)[N]1 + [H] | 359.5
cyclopropyl: C#Cc1ccc(C2CC2)[nH]1 | C#CC1=CC=C(C2CC2)[N]1 + [H] | 363.1
acetoxy: C#Cc1ccc(OC(C)=O)[nH]1 | C#CC1=CC=C(OC(C)=O)[N]1 + [H] | 363.8
phenyl: C#Cc1ccc(-c2ccccc2)[nH]1 | C#CC1=CC=C(c2ccccc2)[N]1 + [H] | 364.5
chloro: C#Cc1ccc(Cl)[nH]1 | C#CC1=CC=C(Cl)[N]1 + [H] | 367.5
vinyl: C#Cc1ccc(C=C)[nH]1 | C#CC1=CC=C(C=C)[N]1 + [H] | 368.7
bromo: C#Cc1ccc(Br)[nH]1 | C#CC1=CC=C(Br)[N]1 + [H] | 370.5
hydroxymethyl: C#Cc1ccc(CO)[nH]1 | C#CC1=CC=C(CO)[N]1 + [H] | 373.6
isopropyl: C#Cc1ccc(C(C)C)[nH]1 | C#CC1=CC=C(C(C)C)[N]1 + [H] | 375.4
tert-butyl: C#Cc1ccc(C(C)(C)C)[nH]1 | C#CC1=CC=C(C(C)(C)C)[N]1 + [H] | 375.4
ethyl: C#Cc1ccc(CC)[nH]1 | C#CC1=CC=C(CC)[N]1 + [H] | 375.9
benzyl: C#Cc1ccc(Cc2ccccc2)[nH]1 | C#CC1=CC=C(Cc2ccccc2)[N]1 + [H] | 377.3
ethynyl: C#Cc1ccc(C#C)[nH]1 | C#CC1=CC=C(C#C)[N]1 + [H] | 382.9
aminomethyl: C#Cc1ccc(CN)[nH]1 | C#CC1=CC=C(CN)[N]1 + [H] | 383.5
carbamoyl: C#Cc1ccc(C(N)=O)[nH]1 | C#CC1=CC=C(C(N)=O)[N]1 + [H] | 387.1
H: C#Cc1ccc[nH]1 | C#CC1=CC=C[N]1 + [H] | 389.0
trifluoromethyl: C#Cc1ccc(C(F)(F)F)[nH]1 | C#CC1=CC=C(C(F)(F)F)[N]1 + [H] | 393.5
cyano: C#Cc1ccc(C#N)[nH]1 | C#CC1=CC=C(C#N)[N]1 + [H] | 393.9
methylsulfonyl: C#Cc1ccc(S(C)(=O)=O)[nH]1 | C#CC1=CC=C(S(C)(=O)=O)[N]1 + [H] | 397.0
acetyl: C#Cc1ccc(C(C)=O)[nH]1 | C#CC1=CC=C(C(C)=O)[N]1 + [H] | 400.4
carboxy: C#Cc1ccc(C(=O)O)[nH]1 | C#CC1=CC=C(C(=O)O)[N]1 + [H] | 401.1
formyl: C#Cc1ccc(C=O)[nH]1 | C#CC1=CC=C(C=O)[N]1 + [H] | 403.1
nitro: C#Cc1ccc([N+](=O)[O-])[nH]1 | C#CC1=CC=C([N+](=O)[O-])[N]1 + [H] | 404.4
methoxycarbonyl: C#Cc1ccc(C(=O)OC)[nH]1 | C#CC1=CC=C(C(=O)OC)[N]1 + [H] | 409.5